Conformers, calculated (gas phase, atoms numbered as in the SMILES, hydrogens last, ±0.004 eV):

O/N=C(\Cl)CCl

| conformer | shape | ΔE (eV) |
| --- | --- | --- |
| 1 | H7-O1-N2-C3 180°; N2-C3-C5-Cl6 -113° | 0.000 |
| 2 | H7-O1-N2-C3 -1°; N2-C3-C5-Cl6 -115° | 0.067 |

O/N=C(\Cl)CS

| conformer | shape | ΔE (eV) |
| --- | --- | --- |
| 1 | H7-O1-N2-C3 -179°; N2-C3-C5-S6 -112°; C3-C5-S6-H10 -66° | 0.000 |
| 2 | H7-O1-N2-C3 180°; N2-C3-C5-S6 -110°; C3-C5-S6-H10 68° | 0.006 |
| 3 | H7-O1-N2-C3 0°; N2-C3-C5-S6 -113°; C3-C5-S6-H10 -71° | 0.075 |
| 4 | H7-O1-N2-C3 -180°; N2-C3-C5-S6 -110°; C3-C5-S6-H10 -166° | 0.086 |
| 5 | H7-O1-N2-C3 -1°; N2-C3-C5-S6 -113°; C3-C5-S6-H10 -169° | 0.149 |

O/N=C(\Cl)Cc1ccc(F)cc1

| conformer | shape | ΔE (eV) |
| --- | --- | --- |
| 1 | H13-O1-N2-C3 -179°; N2-C3-C5-C6 113°; C3-C5-C6-C7 -78° | 0.000 |
| 2 | H13-O1-N2-C3 0°; N2-C3-C5-C6 -114°; C3-C5-C6-C7 -109° | 0.054 |

O/N=C(/Cl)Cc1cccs1

| conformer | shape | ΔE (eV) |
| --- | --- | --- |
| 1 | H11-O1-N2-C3 -180°; N2-C3-C5-C6 -95°; C3-C5-C6-C7 -103° | 0.000 |
| 2 | H11-O1-N2-C3 180°; N2-C3-C5-C6 101°; C3-C5-C6-C7 102° | 0.001 |

O/N=C(/F)CCCl

| conformer | shape | ΔE (eV) |
| --- | --- | --- |
| 1 | H8-O1-N2-C3 -178°; N2-C3-C5-C6 -85°; C3-C5-C6-Cl7 180° | 0.000 |
| 2 | H8-O1-N2-C3 177°; N2-C3-C5-C6 -128°; C3-C5-C6-Cl7 63° | 0.006 |
| 3 | H8-O1-N2-C3 178°; N2-C3-C5-C6 75°; C3-C5-C6-Cl7 62° | 0.014 |
| 4 | H8-O1-N2-C3 -179°; N2-C3-C5-C6 179°; C3-C5-C6-Cl7 180° | 0.046 |

O/N=C(\F)CCCl

| conformer | shape | ΔE (eV) |
| --- | --- | --- |
| 1 | H8-O1-N2-C3 -179°; N2-C3-C5-C6 -125°; C3-C5-C6-Cl7 64° | 0.000 |
| 2 | H8-O1-N2-C3 179°; N2-C3-C5-C6 -114°; C3-C5-C6-Cl7 -177° | 0.001 |
| 3 | H8-O1-N2-C3 180°; N2-C3-C5-C6 -90°; C3-C5-C6-Cl7 -64° | 0.062 |
| 4 | H8-O1-N2-C3 2°; N2-C3-C5-C6 126°; C3-C5-C6-Cl7 -61° | 0.093 |
| 5 | H8-O1-N2-C3 0°; N2-C3-C5-C6 -113°; C3-C5-C6-Cl7 -178° | 0.096 |